## Effects of one substituent (computed, gas phase, 298.15 K, from a machine-learned potential, ±0.02 eV)

### Bond dissociation enthalpy

| substituent | molecule | product | bond dissociation enthalpy (eV) |
| --- | --- | --- | --- |
| dimethylamino | CN(C)CCCCO | CN(C)CCC[CH]O + [H] | 4.016 |
| methoxycarbonyl | COC(=O)CCCCO | COC(=O)CCC[CH]O + [H] | 4.016 |
| aminomethyl | NCCCCCO | NCCCC[CH]O + [H] | 4.020 |
| acetamido | CC(=O)NCCCCO | CC(=O)NCCC[CH]O + [H] | 4.025 |
| amino | NCCCCO | NCCC[CH]O + [H] | 4.035 |
| formyl | O=CCCCCO | O=CCCC[CH]O + [H] | 4.037 |
| methylthio | CSCCCCO | CSCCC[CH]O + [H] | 4.042 |
| carbamoyl | NC(=O)CCCCO | NC(=O)CCC[CH]O + [H] | 4.057 |
| methoxy | COCCCCO | COCCC[CH]O + [H] | 4.066 |
| mercapto | OCCCCS | O[CH]CCCS + [H] | 4.074 |
| chloro | OCCCCCl | O[CH]CCCCl + [H] | 4.085 |
| methylperoxy | COOCCCCO | COOCCC[CH]O + [H] | 4.090 |
| bromo | OCCCCBr | O[CH]CCCBr + [H] | 4.107 |
| tert-butyl | CC(C)(C)CCCCO | CC(C)(C)CCC[CH]O + [H] | 4.119 |
| ethyl | CCCCCCO | CCCCC[CH]O + [H] | 4.120 |
| phenyl | OCCCCc1ccccc1 | O[CH]CCCc1ccccc1 + [H] | 4.121 |
| ethynyl | C#CCCCCO | C#CCCC[CH]O + [H] | 4.122 |
| acetoxy | CC(=O)OCCCCO | CC(=O)OCCC[CH]O + [H] | 4.127 |
| hydroxy | OCCCCO | O[CH]CCCO + [H] | 4.144 |
| hydroxymethyl | OCCCCCO | O[CH]CCCCO + [H] | 4.149 |

### Deprotonation enthalpy

| substituent | molecule | product | deprotonation enthalpy (eV) |
| --- | --- | --- | --- |
| nitro | CC(C)(C)CCC[N+](=O)[O-] | CC(C)(C)CC[CH-][N+](=O)[O-] | 15.404 |
| formyl | CC(C)(C)CCCC=O | CC(C)(C)CC[CH-]C=O | 15.687 |
| acetyl | CC(=O)CCCC(C)(C)C | CC(=O)[CH-]CCC(C)(C)C | 15.786 |
| carboxy | CC(C)(C)CCCC(=O)O | CC(C)(C)CC[CH-]C(=O)O | 15.914 |
| methylsulfonyl | CC(C)(C)CCCS(C)(=O)=O | CC(C)(C)CC[CH-]S(C)(=O)=O | 15.986 |
| methoxycarbonyl | COC(=O)CCCC(C)(C)C | COC(=O)[CH-]CCC(C)(C)C | 16.091 |
| carbamoyl | CC(C)(C)CCCC(N)=O | CC(C)(C)CC[CH-]C(N)=O | 16.148 |
| cyano | CC(C)(C)CCCC#N | CC(C)(C)CC[CH-]C#N | 16.231 |

### Proton affinity

| substituent | molecule | product | proton affinity (eV) |
| --- | --- | --- | --- |
| trifluoromethyl | CC(C)(C)C(NC(F)(F)F)C(=O)O | CC(C)(C)C([NH2+]C(F)(F)F)C(=O)O | 8.713 |
| H | CC(C)(C)C(N)C(=O)O | CC(C)(C)C([NH3+])C(=O)O | 9.504 |
| isopropenyl | C=C(C)NC(C(=O)O)C(C)(C)C | C=C(C)[NH2+]C(C(=O)O)C(C)(C)C | 9.570 |
| dimethylamino | CN(C)NC(C(=O)O)C(C)(C)C | CN(C)[NH2+]C(C(=O)O)C(C)(C)C | 9.790 |
| 2-oxopropyl | CC(=O)CNC(C(=O)O)C(C)(C)C | CC(=O)C[NH2+]C(C(=O)O)C(C)(C)C | 9.865 |
| 2-hydroxyethyl | CC(C)(C)C(NCCO)C(=O)O | CC(C)(C)C([NH2+]CCO)C(=O)O | 9.981 |